# Reaction energies (computed, gas phase, 298.15 K, ±3 kJ/mol)

reaction	type	ΔH (kJ/mol)	ΔG (kJ/mol)
CC1CC(C(N)=O)C(=O)O1 + chlorine, ClCl → CC1(Cl)CC(C(N)=O)C(=O)O1 + hydrogen chloride, Cl	chlorination of a saturated carbon	-135	-131
CC1CC(C(N)=O)C(=O)O1 + water, O → CC1CC(C(=O)O)C(=O)O1 + ammonia, N	hydrolysis of the C(=O)-N bond	18	19